Calculated enthalpies of isomers (gas phase, 298.15 K):

C17H26ClFN4O (±1.4 kJ/mol)

isomer	ΔH relative to the lowest isomer listed (kJ/mol)
CC[N@@]1C[C@@H]1[C@H](CNC(C)=O)[C@@H](Cl)[C@@H](C)c1nc(F)ccc1CN	7.0
CC[N@@]1C[C@H]1[C@@H](CNC(C)=O)[C@@H](Cl)[C@H](C)c1nc(F)ccc1CN	12.4
CC[N@@]1C[C@@H]1[C@@H](CNC(C)=O)[C@@H](Cl)[C@H](C)c1nc(F)ccc1CN	0.0
CC[N@@]1C[C@H]1[C@@H](CNC(C)=O)[C@H](Cl)[C@@H](C)c1nc(F)ccc1CN	15.5

C4H6ClNO3 (±0.8 kJ/mol)

isomer	ΔH relative to the lowest isomer listed (kJ/mol)
COC(=O)C/C(Cl)=N/O	0.0
COC(=O)C/C(Cl)=N\O	9.8

C9H8N2O4S (±1.1 kJ/mol)

isomer	ΔH relative to the lowest isomer listed (kJ/mol)
O=C(CS)O/N=C\c1ccc([N+](=O)[O-])cc1	10.2
O=C(CS)O/N=C/c1ccc([N+](=O)[O-])cc1	0.0

C4H6ClN (±0.7 kJ/mol)

isomer	ΔH relative to the lowest isomer listed (kJ/mol)
C=C/C=N\CCl	12.5
C=C/C=N/CCl	0.0